Calculated heats of reaction (isolated molecules, 298.15 K, from a machine-learned potential, ±0.02 eV)

reaction: type; heat of reaction (eV); ΔG (eV)
CN + COC(C)=S -> COC(=S)CN + C: reverse of the exchange of groups with methane; -0.151; -0.062
COC(=S)C(N)Cl + Cl -> COC(=S)CN + ClCl: reverse of the chlorination of a saturated carbon; 1.430; 1.389
CCN + COC=S -> COC(=S)CN + C: reverse of the exchange of groups with methane; -0.340; -0.265
NCC(=S)OCCl + Cl -> COC(=S)CN + ClCl: reverse of the chlorination of a saturated carbon; 1.199; 1.180